**Geometry of NCC(=C=O)c1ccc(N)cc1, C9H10N2O, computed (gas phase, Å, at the energy minimum)**

Rotational constants (GHz): 1.723, 0.560, 0.444

22
C9H10N2O
H -1.970 -2.654 0.305
N 2.021 2.190 1.288
O 3.440 -1.935 0.440
C 2.460 1.362 0.174
H 2.214 1.883 -0.752
C -0.393 0.745 -0.575
C 1.869 -0.037 0.125
C -0.178 -1.488 0.247
H 1.011 2.258 1.292
H -2.365 1.347 -1.158
H 3.547 1.294 0.205
H 0.421 -2.291 0.661
C -2.343 -0.683 -0.464
C 2.693 -1.053 0.292
H -4.154 -0.271 -1.279
C -1.755 0.542 -0.768
C -1.532 -1.698 0.048
C 0.426 -0.265 -0.067
H -3.992 -1.831 -0.740
N -3.723 -0.872 -0.596
H 2.277 1.750 2.162
H 0.027 1.706 -0.839